## Conformers of C=CC[C@@H]1CC[C@@H](B(O)O)C1=O, computed (isolated molecules, atoms numbered as in the SMILES, hydrogens last, machine-learned potential, ±0.4 kJ/mol)

| conformer | shape | energy above the lowest (kJ/mol) |
| --- | --- | --- |
| 1 | C1-C2-C3-C4 117°; C2-C3-C4-C5 -68°; C6-C7-B8-O9 -29°; C7-B8-O9-H24 -179°; C7-B8-O10-H25 -4°; hydrogen bond O10-H···O12 1.97 Å | 0.00 |
| 2 | C1-C2-C3-C4 -117°; C2-C3-C4-C5 -63°; C6-C7-B8-O9 -29°; C7-B8-O9-H24 -179°; C7-B8-O10-H25 -5°; hydrogen bond O10-H···O12 1.97 Å | 1.59 |
| 3 | C1-C2-C3-C4 118°; C2-C3-C4-C5 -168°; C6-C7-B8-O9 -26°; C7-B8-O9-H24 -179°; C7-B8-O10-H25 -4°; hydrogen bond O10-H···O12 1.99 Å | 3.79 |
| 4 | C1-C2-C3-C4 117°; C2-C3-C4-C5 -68°; C6-C7-B8-O9 -24°; C7-B8-O9-H24 -178°; C7-B8-O10-H25 -6°; hydrogen bond O10-H···O12 2.04 Å | 4.50 |